**Bond dissociation enthalpy by substituent (computed, gas phase, 298.15 K, machine-learned potential, ±0.5 kcal/mol)**

substituent: molecule; product; bond dissociation enthalpy (kcal/mol)
aminomethyl: NCCCc1ccccc1; NCCCc1c[c]ccc1 + [H]; 112.3
benzyl: c1ccc(CCCc2ccccc2)cc1; [c]1cccc(CCCc2ccccc2)c1 + [H]; 112.4
cyclopropyl: c1ccc(CCC2CC2)cc1; [c]1cccc(CCC2CC2)c1 + [H]; 112.4
acetyl: CC(=O)CCc1ccccc1; CC(=O)CCc1c[c]ccc1 + [H]; 112.4
tert-butyl: CC(C)(C)CCc1ccccc1; CC(C)(C)CCc1c[c]ccc1 + [H]; 112.4
methyl: CCCc1ccccc1; CCCc1c[c]ccc1 + [H]; 112.4
amino: NCCc1ccccc1; NCCc1c[c]ccc1 + [H]; 112.4
carbamoyl: NC(=O)CCc1ccccc1; NC(=O)CCc1c[c]ccc1 + [H]; 112.5
dimethylamino: CN(C)CCc1ccccc1; CN(C)CCc1c[c]ccc1 + [H]; 112.5
vinyl: C=CCCc1ccccc1; C=CCCc1c[c]ccc1 + [H]; 112.5
phenyl: c1ccc(CCc2ccccc2)cc1; [c]1cccc(CCc2ccccc2)c1 + [H]; 112.5
methoxycarbonyl: COC(=O)CCc1ccccc1; COC(=O)CCc1c[c]ccc1 + [H]; 112.5
acetamido: CC(=O)NCCc1ccccc1; CC(=O)NCCc1c[c]ccc1 + [H]; 112.5
methylthio: CSCCc1ccccc1; CSCCc1c[c]ccc1 + [H]; 112.5
mercapto: SCCc1ccccc1; SCCc1c[c]ccc1 + [H]; 112.6
formyl: O=CCCc1ccccc1; O=CCCc1c[c]ccc1 + [H]; 112.6
fluoro: FCCc1ccccc1; FCCc1c[c]ccc1 + [H]; 112.7
trifluoromethyl: FC(F)(F)CCc1ccccc1; FC(F)(F)CCc1c[c]ccc1 + [H]; 112.7
nitro: O=[N+]([O-])CCc1ccccc1; O=[N+]([O-])CCc1c[c]ccc1 + [H]; 112.8
cyano: N#CCCc1ccccc1; N#CCCc1c[c]ccc1 + [H]; 112.8